Proton affinity by substituent (computed, isolated molecules, 298.15 K, machine-learned potential, ±0.5 kcal/mol)

substituent	molecule	product	proton affinity (kcal/mol)
nitro	NC(=O)c1cc([N+](=O)[O-])[nH]n1	NC(=O)c1cc([N+](=O)[O-])[nH][nH+]1	196.5
formyl	NC(=O)c1cc(C=O)[nH]n1	NC(=O)c1cc(C=O)[nH][nH+]1	203.9
methoxycarbonyl	COC(=O)c1cc(C(N)=O)n[nH]1	COC(=O)c1cc(C(N)=O)[nH+][nH]1	208.9
H	NC(=O)c1cc[nH]n1	NC(=O)c1cc[nH][nH+]1	210.6
hydroxy	NC(=O)c1cc(O)[nH]n1	NC(=O)c1cc(O)[nH][nH+]1	213.5
methoxy	COc1cc(C(N)=O)n[nH]1	COc1cc(C(N)=O)[nH+][nH]1	214.0
methylthio	CSc1cc(C(N)=O)n[nH]1	CSc1cc(C(N)=O)[nH+][nH]1	215.0
ethyl	CCc1cc(C(N)=O)n[nH]1	CCc1cc(C(N)=O)[nH+][nH]1	216.4
methoxymethyl	COCc1cc(C(N)=O)n[nH]1	COCc1cc(C(N)=O)[nH+][nH]1	218.2
dimethylamino	CN(C)c1cc(C(N)=O)n[nH]1	CN(C)c1cc(C(N)=O)[nH+][nH]1	223.9